**Conformers (computed, isolated molecules, atoms numbered as in the SMILES, hydrogens last, ±0.4 kJ/mol)**

COc1ccc2cc(C(C)C)oc2c1

conformer,shape,energy above the lowest (kJ/mol)
1,C1-O2-C3-C4 179°; C7-C8-C9-C10 -5°,0.00
2,C1-O2-C3-C4 180°; C7-C8-C9-C10 -118°,1.28
3,C1-O2-C3-C4 -1°; C7-C8-C9-C10 -118°,3.82
4,C1-O2-C3-C4 180°; C7-C8-C9-C10 -62°,7.31
5,C1-O2-C3-C4 0°; C7-C8-C9-C10 -62°,10.02

COc1ccc2cc(C3CC3)oc2c1

conformer,shape,energy above the lowest (kJ/mol)
1,C1-O2-C3-C4 180°; C7-C8-C9-C10 -19°,0.00
2,C1-O2-C3-C4 0°; C7-C8-C9-C10 -19°,2.73
3,C1-O2-C3-C4 -180°; C7-C8-C9-C10 35°,3.69
4,C1-O2-C3-C4 0°; C7-C8-C9-C10 34°,6.24

COc1ccc2cc(CN)oc2c1

conformer,shape,energy above the lowest (kJ/mol)
1,C1-O2-C3-C4 179°; C7-C8-C9-N10 114°; C8-C9-N10-H22 60°,0.00
2,C1-O2-C3-C4 0°; C7-C8-C9-N10 -114°; C8-C9-N10-H22 57°,2.59
3,C1-O2-C3-C4 179°; C7-C8-C9-N10 11°; C8-C9-N10-H22 69°,4.00
4,C1-O2-C3-C4 1°; C7-C8-C9-N10 -13°; C8-C9-N10-H22 173°,6.46

COc1ccc2cc(NC(C)=O)oc2c1

conformer,shape,energy above the lowest (kJ/mol)
1,C1-O2-C3-C4 -180°; C7-C8-N9-C10 1°; C8-N9-C10-C11 179°,0.00
2,C1-O2-C3-C4 -1°; C7-C8-N9-C10 0°; C8-N9-C10-C11 179°,1.40
3,C1-O2-C3-C4 -179°; C7-C8-N9-C10 0°; C8-N9-C10-C11 -1°,9.36
4,C1-O2-C3-C4 0°; C7-C8-N9-C10 1°; C8-N9-C10-C11 -1°,11.17
5,C1-O2-C3-C4 180°; C7-C8-N9-C10 -179°; C8-N9-C10-C11 -1°,14.93

COc1ccc2cc(OC)oc2c1

conformer,shape,energy above the lowest (kJ/mol)
1,C1-O2-C3-C4 179°; C7-C8-O9-C10 1°,0.00
2,C1-O2-C3-C4 0°; C7-C8-O9-C10 0°,1.79
3,C1-O2-C3-C4 -179°; C7-C8-O9-C10 -179°,7.57
4,C1-O2-C3-C4 0°; C7-C8-O9-C10 -179°,8.81
5,C1-O2-C3-C4 -68°; C7-C8-O9-C10 180°,17.59

COc1ccc2cc(S)oc2c1

conformer,shape,energy above the lowest (kJ/mol)
1,C1-O2-C3-C4 0°; C7-C8-S9-H19 122°,0.00
2,C1-O2-C3-C4 180°; C7-C8-S9-H19 -179°,2.33
3,C1-O2-C3-C4 180°; C7-C8-S9-H19 2°,3.14
4,C1-O2-C3-C4 -1°; C7-C8-S9-H19 -1°,5.69